Calculated electron affinities of radicals (gas phase, 298.15 K, ±0.02 eV):

radical	anion	electron affinity (eV)
O=Cc1cnnnc1[S]	O=Cc1cnnnc1[S-]	3.674